Enthalpies of isomers (computed, isolated molecules, 298.15 K)

C6H13N5O (±0.02 eV)

isomer: relative enthalpy (eV)
NN[C@H](O)CCCn1ccnn1: 0.477
CCO[C@H](C)c1nnnn1CN: 0.000
COC[C@](C)(CN)n1ncnn1: 0.228

C10H17NO3 (±0.01 eV)

C=C[C@H](NC(C)=O)OC/C=C\COC: 0.073
C=C[C@H](NC(C)=O)OC/C=C/COC: 0.000

C11H15N3O (±0.011 eV)

c1ncc(O[C@H]2CC[C@@H]3CC[C@H]3C2)nn1: 0.226
c1ncc(O[C@H]2CC[C@H]3CC[C@H]3C2)nn1: 0.028
c1ncc(O[C@H]2CC[C@@H]3CC[C@@H]3C2)nn1: 0.000
c1ncc(O[C@H]2CC[C@H]3CC[C@@H]3C2)nn1: 0.237

C11H13NO4 (±0.011 eV)

O=C(Oc1cocn1)[C@]12CC[C@H]1CCCO2: 0.000
O=C(Oc1cocn1)[C@]12CC[C@@H]1CCCO2: 0.512

C9H18O2Si (±0.02 eV)

C[Si](C)(C)/C=C/C(=O)CCCO: 0.411
C[Si](C)(C)CC(=O)/C=C\CCO: 0.210
COCCC(=O)/C=C/[Si](C)(C)C: 0.855
CC/C=C/C(=O)OC[Si](C)(C)C: 0.000

C9H8FN7O3 (±0.04 eV)

Cc1nnnc(C(=O)OCN)c1Oc1nncnc1F: 3.684
CC(=O)Nc1c(F)ncnc1NC(=O)Nc1nnco1: 0.000

C13H13ClN2 (±0.011 eV)

C=C[C@H](CC#N)N/C=C\c1ccc(Cl)cc1: 0.016
C=C[C@H](CC#N)N/C=C/c1ccc(Cl)cc1: 0.000

C7H9NO (±0.008 eV)

CC(=O)/C=C(/C)CC#N: 0.000
CC(=O)/C=C(\C)CC#N: 0.016